## Enthalpies of isomers, computed (isolated molecules, 298.15 K)

### C12H16FNO2 (±0.011 eV)

isomer: relative enthalpy (eV)
OCC[C@@H]1C[C@@H](F)O[C@@H]2c3c[nH]cc3C[C@H]12: 0.000
OCC[C@@H]1C[C@H](F)O[C@@H]2c3c[nH]cc3C[C@@H]12: 0.200
OCC[C@@H]1C[C@@H](F)O[C@@H]2c3c[nH]cc3C[C@@H]12: 0.114
OCC[C@@H]1C[C@@H](F)O[C@H]2c3c[nH]cc3C[C@H]12: 0.314

### C18H31N3S (±0.014 eV)

C(=C/[C@H]1CC[C@@H]2CCCN[C@H]21)/[C@@H]1CNCN[C@@H]2CCCS[C@@H]12: 0.000
C(=C/[C@@H]1CNCN[C@@H]2CCCS[C@@H]12)/[C@@H]1CC[C@H]2CCCN[C@H]21: 0.049
C(=C/[C@H]1CC[C@H]2CCCN[C@@H]21)/[C@@H]1CNCN[C@@H]2CCCS[C@H]12: 0.093
C(=C/[C@@H]1CNCN[C@@H]2CCCS[C@@H]12)/[C@@H]1CC[C@@H]2CCCN[C@@H]21: 0.110

### C9H14N4O2 (±0.011 eV)

CC(=O)N[C@@H]1[C@@H](N)CN(C#N)C[C@@H]1C=O: 0.002
CC(=O)N[C@@H]1[C@H](C=O)CN(C#N)C[C@@H]1N: 0.014
CC(=O)N[C@H]1[C@H](C=O)CN(C#N)C[C@@H]1N: 0.107
CC(=O)N[C@@H]1[C@H](N)CN(C#N)C[C@H]1C=O: 0.000

### C15H33NO2P2 (±0.013 eV)

CN[C@@H]1OC[C@H](O)[C@@H](C(C)(C)C)CC1(P(C)C)P(C)C: 0.146
CN[C@@H]1OC[C@@H](O)[C@H](C(C)(C)C)CC1(P(C)C)P(C)C: 0.053
CN[C@@H]1OC[C@H](O)[C@H](C(C)(C)C)CC1(P(C)C)P(C)C: 0.000
CN[C@@H]1OC[C@@H](O)[C@@H](C(C)(C)C)CC1(P(C)C)P(C)C: 0.321

### C15H25BrN2O4S2 (±0.015 eV)

C=C[C@@H]1C[C@@H](Br)[C@@H](O[C@]2(S(N)(=O)=O)[C@H](S)CCC[C@@H]2NC(C)=O)C1: 0.240
C=C[C@@H]1C[C@@H](Br)[C@H](O[C@]2(S(N)(=O)=O)[C@@H](S)CCC[C@H]2NC(C)=O)C1: 0.061
C=C[C@@H]1C[C@@H](Br)[C@@H](O[C@@]2(S(N)(=O)=O)[C@H](S)CCC[C@@H]2NC(C)=O)C1: 0.000
C=C[C@@H]1C[C@@H](Br)[C@H](O[C@@]2(S(N)(=O)=O)[C@H](S)CCC[C@H]2NC(C)=O)C1: 0.370

### C10H12N2 (±0.01 eV)

NC/N=C/C=C/c1ccccc1: 0.000
NC/N=C/C=C\c1ccccc1: 0.134
NC/N=C\C=C/c1ccccc1: 0.271
NC/N=C\C=C\c1ccccc1: 0.139

### C14H16O3 (±0.012 eV)

CC(=O)OC/C=C\C(=O)CCc1ccccc1: 0.059
CC(=O)OC/C=C/C(=O)CCc1ccccc1: 0.000

### C6H12O4S (±0.02 eV)

COCCC(=O)CS(C)(=O)=O: 1.164
C[C@@H](CO)OC(=O)C[S@@](C)=O: 0.652
CC(=O)O[C@@H](C)CS(C)(=O)=O: 0.000
CC(C)OC(=O)CS(C)(=O)=O: 0.091
CS(=O)(=O)CC(=O)CCCO: 0.698
COCCOC(=O)C[S@@](C)=O: 1.436